# Vibrations of O=C(OCc1cn[nH]c1)[C@]12CCSCC[C@H]1CCCCS2, C15H22N2O2S2, calculated (gas phase, harmonic)

Frequencies (harmonic, cm-1): 21, 24, 46, 66, 72, 105, 114, 124, 166, 182, 193, 211, 226, 242, 252, 271, 285, 308, 310, 344, 372, 394, 410, 435, 445, 483, 499, 532, 557, 647, 654, 657, 684, 694, 716, 723, 742, 773, 809, 828, 845, 848, 859, 874, 882, 901, 914, 929, 944, 948, 960, 978, 1003, 1018, 1020, 1043, 1051, 1057, 1065, 1086, 1121, 1127, 1146, 1165, 1178, 1194, 1210, 1225, 1236, 1244, 1266, 1275, 1283, 1292, 1307, 1324, 1329, 1331, 1338, 1339, 1365, 1377, 1382, 1391, 1400, 1409, 1414, 1416, 1435, 1466, 1472, 1478, 1484, 1488, 1492, 1497, 1498, 1500, 1508, 1612, 1763, 3013, 3025, 3028, 3034, 3049, 3056, 3060, 3064, 3072, 3074, 3075, 3077, 3086, 3097, 3098, 3107, 3110, 3127, 3156, 3244, 3278, 3685
Zero-point energy: 952 kJ/mol
Entropy at 298.15 K (vibrations below 60 cm^-1 counted as 60): 602.9 J/(mol K)
Rotational constants (GHz): 0.448, 0.190, 0.159